**Computed geometry (isolated molecules, Å, at the energy minimum)**

19
C6H8O4S
O 2.717 -0.930 0.268
O -0.113 -1.731 0.834
O 1.405 -0.803 -1.548
C -1.740 -1.104 -1.102
H -2.076 -2.134 -1.200
C 0.056 1.607 -0.176
H -1.668 1.337 1.143
H -0.873 -0.916 -1.729
C 1.786 -0.352 -0.499
H -2.557 -0.419 -1.312
O -2.438 -1.077 1.403
H -0.172 2.576 -0.581
H 0.709 1.915 2.055
C -0.812 0.809 0.737
C 1.387 0.990 0.049
S -1.269 -0.920 0.586
H 2.225 1.679 -0.023
C 0.514 1.257 1.227
H 2.916 -1.785 -0.133

Structure: CS(=O)(=O)[C@@H]1[C@@H]2[C@H](C(=O)O)[C@@H]21

19
C6H8O4S
C 0.941 -2.058 1.909
H -1.228 3.441 -1.772
H -2.272 1.998 -1.685
H 1.132 -3.510 3.061
O 1.860 -1.453 2.394
H -0.697 -2.238 0.469
S 0.031 1.512 -1.585
O 0.541 -3.268 2.336
H -1.181 -0.534 -1.225
C 0.105 -1.576 0.773
C -0.344 -0.012 -0.770
O 0.081 1.252 -2.992
H -1.501 2.645 -0.195
H 0.135 0.674 1.424
C -0.072 -0.090 0.697
O 1.146 2.105 -0.910
C 0.836 -0.759 -0.248
C -1.400 2.494 -1.266
H 1.888 -0.626 -0.415

Structure: CS(=O)(=O)[C@H]1[C@@H]2[C@@H](C(=O)O)[C@@H]21

27
C11H12O3S
H -3.897 -1.720 2.634
O -2.798 0.572 0.222
H 1.305 2.266 -3.234
C -0.551 -1.522 -0.166
H -2.085 -2.852 0.655
S -3.195 -0.754 0.601
C -1.763 -1.817 0.630
C 1.201 1.080 -1.458
C 1.862 1.872 -2.397
H -0.023 -2.172 -0.840
O 1.366 -0.223 0.591
H 4.974 1.841 -1.071
C 3.215 2.150 -2.268
C 3.277 0.848 -0.238
C 3.920 1.631 -1.183
O -4.208 -1.441 -0.145
H 3.717 2.763 -3.001
H -4.589 -0.105 2.328
C 1.918 0.575 -0.380
C -0.022 -0.332 0.571
H 3.805 0.440 0.612
C -0.505 -1.495 1.354
H 0.150 0.864 -1.577
H -2.896 -0.249 2.882
H -0.545 0.615 0.563
C -3.686 -0.709 2.296
H 0.055 -2.127 2.020

Structure: CS(=O)(=O)[C@@H]1[C@@H]2[C@@H](Oc3ccccc3)[C@@H]21

16
C6H7NOS
H 2.284 -0.257 1.171
H 3.527 0.194 -0.028
C 0.013 -0.605 -0.447
H 2.667 -1.359 -0.197
C -2.739 1.273 0.894
C -0.851 -0.369 0.743
H 0.249 -1.635 -0.701
H -2.213 -0.687 -1.133
C 2.583 -0.322 0.127
S 1.360 0.504 -0.894
O 1.694 0.200 -2.303
H -1.156 -1.030 1.534
N -3.772 1.527 1.347
H -0.800 1.809 0.186
C -1.401 -0.192 -0.633
C -1.444 0.950 0.334

Structure: C[S@@](=O)[C@@H]1[C@@H]2[C@@H](C#N)[C@@H]21

15
C5H7ClOS
H -0.545 0.241 -2.935
H 1.365 -1.351 -2.063
C 0.821 -0.638 -1.469
C -0.190 0.335 -1.919
C -0.617 -0.693 -0.957
O 1.824 -0.117 2.172
H -1.360 -1.461 -1.085
C 0.533 -0.676 -0.014
H -0.532 1.452 2.765
H 0.757 -1.609 0.499
H -0.975 -0.192 2.231
C -0.637 0.791 1.908
Cl -0.133 2.067 -1.493
S 1.001 0.628 1.186
H -1.312 1.223 1.173

Structure: C[S@@](=O)[C@@H]1[C@@H]2[C@H](Cl)[C@@H]21

22
C9H10OS2
H 0.643 0.165 -4.582
H -1.653 0.906 -0.172
S -0.111 -2.606 -2.426
H 0.396 -2.441 -4.805
H 1.499 1.145 3.158
H -0.598 -2.035 0.321
C -0.691 0.098 1.782
H -0.920 -0.738 2.441
S -0.757 1.683 2.629
C 0.175 -0.071 -2.431
O -0.276 2.702 1.666
H 1.091 0.640 0.393
C 0.295 -0.025 0.677
H 0.350 0.476 4.366
C 0.279 -1.852 -3.912
C -1.167 0.118 0.375
C -0.115 -1.109 -1.586
C 0.401 -0.499 -3.767
C 0.605 1.335 3.748
H 0.738 2.217 4.370
H 0.224 0.958 -2.107
C -0.410 -1.067 -0.137

Structure: C[S@@](=O)[C@H]1[C@@H]2[C@@H](c3cccs3)[C@@H]21